**Tautomers, computed (gas phase, 298.15 K, ±1.4 to 4 kJ/mol)**

tautomer A	tautomer B	ΔH (A to B) (kJ/mol)	ΔG (A to B) (kJ/mol)
C=CCC(=S)NO	C=CCC(S)=NO	0	-2
C=CCC(S)N=O	C=CCC(S)=NO	-86	-84
C=CC=C(S)NO	C=CCC(S)=NO	-50	-50
OC(=Cc1ccccc1)SCCc1ccccc1	O=C(Cc1ccccc1)SCCc1ccccc1	-70	-69
C=COC(O)C=O	C=COC(=O)CO	-71	-71
C=COC(O)=CO	C=COC(=O)CO	-109	-112
N=CC(O)=C(O)c1cccs1	NCC(=O)C(=O)c1cccs1	-19	-24
N=CC(=O)C(O)c1cccs1	NCC(=O)C(=O)c1cccs1	-41	-43
NC=C(O)C(=O)c1cccs1	NCC(=O)C(=O)c1cccs1	19	15
N=CC(O)C(=O)c1cccs1	NCC(=O)C(=O)c1cccs1	-15	-18
CN(C)C1CC(=N)C(O)O1	CN(C)C1CC(N)C(=O)O1	-79	-82
CN(C)C1CC(N)=C(O)O1	CN(C)C1CC(N)C(=O)O1	-100	-97
CN(C)C1C=C(N)C(O)O1	CN(C)C1CC(N)C(=O)O1	-75	-76
Cc1[nH]c2cccc(=N)c-2cc1S(C)(=O)=O	Cc1nc2cccc(N)c2cc1S(C)(=O)=O	-121	-120
C=C1Nc2cccc(N)c2C=C1S(C)(=O)=O	Cc1nc2cccc(N)c2cc1S(C)(=O)=O	-60	-62
C#CC1=C(C(=S)C(=O)c2ccccc2N(C)C)SNN1	C#Cc1nnsc1C(S)C(=O)c1ccccc1N(C)C	-128	-129
C#CC1=NNSC1=C(S)C(=O)c1ccccc1N(C)C	C#Cc1nnsc1C(S)C(=O)c1ccccc1N(C)C	-74	-75
C#CC1=NNSC1C(=S)C(=O)c1ccccc1N(C)C	C#Cc1nnsc1C(S)C(=O)c1ccccc1N(C)C	-116	-118
C#Cc1nnsc1C(S)=C(O)c1ccccc1N(C)C	C#Cc1nnsc1C(S)C(=O)c1ccccc1N(C)C	-10	-11
C=C(O)CCC(CC=O)c1ccc(F)cc1	CC(=O)CCC(CC=O)c1ccc(F)cc1	-49	-55
C=C(O)CCC(C=CO)c1ccc(F)cc1	CC(=O)CCC(CC=O)c1ccc(F)cc1	-82	-86
CC(=O)CCC(C=CO)c1ccc(F)cc1	CC(=O)CCC(CC=O)c1ccc(F)cc1	-38	-37
CC(O)=CCC(CC=O)c1ccc(F)cc1	CC(=O)CCC(CC=O)c1ccc(F)cc1	-43	-45